Tautomers, calculated (gas phase, 298.15 K, ±0.6 kcal/mol):

tautomer A                    tautomer B                    ΔH (A to B) (kcal/mol)  ΔG (A to B) (kcal/mol)  B at equilibrium (%)
COP(=O)(OC)OCC(O)=NCBr        COP(=O)(OC)OCC(=O)NCBr        -12.8                   -13.5                   >99
COP(=O)(OC)OC=C(O)NCBr        COP(=O)(OC)OCC(=O)NCBr        -25.2                   -24.6                   >99
COP(=O)(OC)OCC(O)=NCC(F)(F)F  COP(=O)(OC)OCC(=O)NCC(F)(F)F  -11.6                   -11.5                   >99
COP(=O)(OC)OC=C(O)NCC(F)(F)F  COP(=O)(OC)OCC(=O)NCC(F)(F)F  -24.5                   -24.4                   >99